Calculated positions (pm) and forces (nN, ±0.014), distorted molecules. Atoms in the order of the SMILES, hydrogens last

## CC(C)CC(=O)/C=C/C(C)(C)C

Energy above the relaxed shape: 390 zJ

atom x y z Fx Fy Fz
C1 -70.1 -362.7 -142.8 3.370 4.290 -1.223
C2 74.3 -289.8 -131.4 -0.817 -4.702 -1.568
C3 170.6 -395.3 -60.4 1.064 17.539 8.766
C4 61.3 -160.0 -64.7 -1.987 3.641 1.446
C5 -8.7 -44.3 -149.3 2.374 -6.812 -0.993
O6 -28.0 -73.7 -268.1 -0.548 2.780 2.077
C7 -33.9 80.6 -83.2 -1.623 2.073 -1.298
C8 -16.5 115.4 44.9 2.703 -2.668 -1.052
C9 -41.1 246.2 102.3 -0.397 1.273 4.507
C10 -108.2 343.3 9.4 -4.653 2.236 7.909
C11 91.4 313.0 153.8 0.308 -6.229 0.443
C12 -133.4 213.2 233.6 -2.349 5.193 -6.704
H13 -128.3 -293.9 -205.5 -0.632 -0.461 0.942
H14 -53.8 -448.6 -201.6 -0.129 -2.127 -0.459
H15 -108.6 -380.8 -43.8 -0.529 -0.221 0.204
H16 110.8 -270.4 -234.7 -0.401 -0.561 0.884
H17 133.1 -403.0 46.8 0.860 -0.669 -2.145
H18 278.8 -340.2 -50.6 -3.763 -2.518 -0.409
H19 176.9 -474.8 -107.8 0.844 -11.821 -6.637
H20 5.3 -168.6 29.2 0.046 -0.161 0.008
H21 154.2 -113.7 -36.4 1.343 -0.087 0.247
H22 -76.5 152.4 -151.7 -0.217 0.406 -0.070
H23 35.9 43.8 109.9 -0.712 0.353 -0.125
H24 -202.9 303.3 -17.0 -1.278 -0.597 -1.380
H25 -50.7 370.0 -68.2 3.055 1.574 -4.618
H26 -140.9 440.2 72.6 1.683 -3.023 -2.262
H27 148.1 239.1 222.6 -1.400 1.945 -1.496
H28 154.9 330.6 69.8 0.802 0.616 -0.846
H29 69.3 399.8 206.5 -0.508 2.524 1.402
H30 -231.2 175.8 196.6 0.994 -0.049 0.568
H31 -86.5 147.7 294.0 2.350 -3.372 3.331
H32 -153.0 310.3 279.6 0.149 -0.363 0.549

## N#C[C@@H]1C(=O)NC(=O)[C@H]1[C@@H]1CO1

Energy above the relaxed shape: 28 zJ

atom x y z Fx Fy Fz
N1 164.9 66.8 -277.5 3.603 -0.057 -3.995
C2 90.9 67.1 -192.3 -3.916 0.251 3.986
C3 -4.5 63.5 -82.1 0.593 -1.129 0.559
C4 -49.2 199.9 -33.8 -0.132 0.245 0.570
O5 -85.1 291.3 -100.5 -0.379 1.278 -1.238
N6 -48.4 199.6 104.5 0.261 -0.826 -1.216
C7 2.5 84.2 156.8 1.091 -0.912 3.354
O8 14.6 61.4 276.0 -0.343 0.126 -1.815
C9 50.3 -6.9 44.3 -0.305 -0.183 -0.213
C10 3.9 -151.0 64.9 -0.166 0.506 -1.247
C11 -14.1 -240.7 -50.4 -1.774 -0.187 1.645
O12 -129.3 -177.4 18.0 1.665 -0.566 0.064
H13 -95.4 11.8 -112.9 -0.128 -0.100 -0.221
H14 -78.9 278.2 158.4 -0.151 0.232 0.348
H15 159.8 -5.2 44.6 -0.240 0.095 0.151
H16 32.0 -193.8 161.3 -0.393 0.207 -0.309
H17 -3.8 -209.9 -152.3 0.479 0.582 -0.482
H18 -11.7 -348.4 -34.6 0.236 0.440 0.059

## COC(=O)C(=O)CC(C)=O

Energy above the relaxed shape: 514 zJ

atom x y z Fx Fy Fz
C1 -142.9 -235.5 -192.2 -6.522 0.381 2.012
O2 -23.8 -207.4 -126.3 0.398 0.694 -0.813
C3 -7.2 -79.5 -107.3 -0.337 6.495 1.277
O4 -85.3 15.2 -131.9 2.488 -4.500 0.389
C5 136.7 -51.7 -38.3 -23.562 18.558 3.327
O6 211.0 -126.6 -50.6 21.201 -18.038 -2.240
C7 130.4 87.2 44.9 5.667 -1.381 -10.293
C8 33.8 87.5 146.6 -4.030 -4.788 2.396
C9 -1.1 211.2 204.1 5.422 9.312 -0.065
O10 -26.9 -15.3 181.3 1.752 1.366 -0.847
H11 -166.7 -177.0 -279.5 1.357 0.635 -0.734
H12 -138.0 -340.5 -220.4 -0.744 0.158 0.748
H13 -239.0 -196.9 -122.0 3.969 -2.776 -2.383
H14 236.0 96.9 70.1 -0.219 0.734 1.290
H15 116.3 163.8 -45.8 -0.199 -1.871 3.692
H16 -50.7 280.0 132.7 -0.173 -0.967 0.833
H17 96.1 282.2 238.2 -2.820 -3.092 -2.372
H18 -38.5 207.9 298.1 -3.653 -0.919 3.784

## C#C[C@@H]1CC[C@@H]1OC

Energy above the relaxed shape: 133 zJ

atom x y z Fx Fy Fz
C1 240.6 123.2 52.8 -4.620 -4.433 0.033
C2 151.5 32.9 48.1 5.149 5.652 0.372
C3 49.3 -73.5 39.5 3.483 -0.015 4.877
C4 76.6 -162.5 -77.7 -0.049 -1.762 -4.552
C5 -27.4 -72.9 -158.2 3.659 1.149 -0.206
C6 -80.2 -27.5 -26.9 -1.425 -1.309 2.132
O7 -111.5 104.2 -19.8 -2.005 2.135 2.113
C8 -157.6 143.1 113.9 4.233 -3.627 -0.084
H9 313.9 204.0 64.3 -1.263 -1.498 -0.295
H10 49.5 -125.5 142.9 -0.574 1.296 -2.509
H11 180.3 -172.1 -126.6 -2.495 0.220 1.892
H12 27.9 -260.9 -65.8 0.939 0.428 0.162
H13 26.8 13.1 -204.3 -0.664 -0.993 0.471
H14 -91.1 -116.4 -228.8 -1.516 -1.144 -1.517
H15 -161.7 -90.0 15.8 0.297 0.163 -0.795
H16 -178.0 242.6 102.5 -0.965 3.927 0.050
H17 -70.7 129.9 188.8 -2.133 0.233 -1.701
H18 -244.9 88.7 149.2 -0.050 -0.423 -0.441

## COc1ccc([C@@H]2N[C@H]2C(F)(F)F)cc1

Energy above the relaxed shape: 962 zJ

atom x y z Fx Fy Fz
C1 274.7 186.8 -308.1 7.712 10.054 0.431
O2 250.3 65.8 -267.3 -3.688 -4.981 4.049
C3 161.4 50.5 -148.5 4.294 -10.133 -11.576
C4 97.1 149.2 -90.2 9.492 11.222 -10.426
C5 30.0 115.9 8.5 -9.329 -3.614 13.587
C6 8.1 -14.1 55.4 -2.324 3.555 -1.252
C7 -92.7 -43.0 158.9 1.465 1.581 3.230
N8 -94.4 -182.0 205.3 10.187 -5.194 11.118
C9 -203.4 -141.1 157.3 -12.724 2.028 -15.521
C10 -334.7 -117.7 224.9 1.349 6.526 0.591
F11 -418.9 -28.6 168.2 1.617 1.015 -1.392
F12 -302.6 -56.7 344.6 -0.790 -1.828 0.281
F13 -409.8 -218.2 235.8 -1.425 -5.547 2.194
C14 59.1 -108.8 -23.0 -1.235 -13.427 -0.118
C15 127.2 -100.4 -141.1 3.202 11.334 2.921
H16 348.6 198.1 -400.3 -2.362 -1.594 2.970
H17 340.2 251.2 -215.2 -2.410 -2.251 -3.796
H18 196.1 258.7 -330.2 -1.294 -0.756 -0.001
H19 129.3 264.4 -119.0 -1.890 -5.004 1.326
H20 -15.7 189.6 65.1 -1.607 2.436 1.767
H21 -92.8 29.7 243.5 -0.617 -0.877 -1.450
H22 -115.2 -184.8 307.1 2.542 -0.180 -0.509
H23 -220.5 -196.4 51.6 -0.586 2.686 2.946
H24 31.9 -223.0 8.2 0.985 4.263 -0.730
H25 202.0 -161.8 -185.6 -0.562 -1.316 -0.640

## C[C@@H](CC(F)F)OC(=O)CS(C)(=O)=O

Energy above the relaxed shape: 56 zJ

atom x y z Fx Fy Fz
C1 65.6 -197.2 -104.3 -1.038 0.980 0.404
C2 34.4 -162.2 37.5 0.465 1.000 1.632
C3 140.1 -212.2 138.5 -2.848 -0.082 -0.602
C4 105.2 -170.9 279.6 1.229 -4.230 0.523
F5 -17.1 -222.4 319.1 1.614 0.936 -0.597
F6 202.5 -230.8 361.9 -1.714 1.212 -0.790
O7 38.6 -14.3 51.9 -0.864 -1.295 -0.142
C8 -73.7 47.9 12.7 4.315 3.872 1.353
O9 -172.2 -1.8 -27.9 -2.982 -1.679 -1.057
C10 -50.0 201.7 20.3 -1.001 -1.167 -1.269
S11 -31.1 266.0 -149.7 1.618 0.309 2.932
C12 -188.0 254.4 -220.4 -0.624 -0.326 -1.511
O13 1.6 404.5 -132.0 -0.099 -0.021 -0.532
O14 59.3 176.8 -214.2 0.380 -0.412 -0.995
H15 69.3 -301.9 -113.7 -0.323 -2.234 -0.391
H16 160.3 -160.8 -133.7 1.725 0.935 -0.299
H17 -8.6 -154.9 -170.3 -0.352 -0.108 -0.316
H18 -67.0 -193.7 66.8 0.714 0.062 -0.192
H19 235.1 -171.5 112.8 1.198 0.580 -0.209
H20 145.9 -320.9 131.4 -0.063 0.107 0.317
H21 108.4 -66.6 295.5 -0.310 1.659 0.628
H22 -137.6 251.3 60.2 -0.146 0.015 0.366
H23 40.4 232.0 73.7 -0.236 -0.304 -0.346
H24 -252.5 320.9 -165.5 -0.513 0.270 0.025
H25 -177.3 285.6 -326.0 -0.057 -0.065 0.947
H26 -221.7 151.3 -216.3 -0.090 -0.015 0.126

## C#CCCC(=O)O[C@@H](C)CC(N)=O

Energy above the relaxed shape: 1350 zJ

atom x y z Fx Fy Fz
C1 -215.4 107.6 -190.4 7.762 -9.381 -7.010
C2 -137.9 14.1 -260.3 -24.254 23.842 16.048
C3 -46.2 -52.8 -306.8 21.650 -12.692 -8.797
C4 100.6 -48.8 -225.6 -9.163 -0.382 5.100
C5 66.1 -93.4 -74.1 8.396 11.514 -9.896
O6 24.5 -192.3 -36.8 -4.175 -7.955 3.344
O7 117.7 14.8 -3.0 -3.833 -4.813 1.939
C8 74.4 -11.8 130.1 7.073 12.522 4.680
C9 226.9 13.8 225.7 -3.537 7.008 -8.229
C10 -37.4 91.8 173.8 4.206 -9.922 8.914
C11 -171.3 46.8 148.9 -6.681 11.774 -6.106
N12 -198.6 -76.0 106.8 -0.214 -0.539 0.766
O13 -253.2 153.8 127.3 3.525 -8.167 2.359
H14 -284.4 176.4 -135.0 1.533 -1.979 -1.316
H15 -53.8 -159.0 -275.9 -1.120 -0.353 -2.477
H16 5.1 -31.3 -415.9 -3.417 -1.317 3.314
H17 171.8 -105.8 -264.6 3.878 -4.920 -3.114
H18 137.4 45.0 -223.1 1.385 5.178 0.444
H19 61.1 -102.3 165.1 -2.174 -7.693 0.557
H20 208.0 3.7 325.4 -0.418 -1.211 4.090
H21 314.3 -34.0 179.3 -1.026 -0.191 0.588
H22 234.9 134.2 204.5 0.447 -4.590 1.064
H23 -13.0 188.5 176.2 0.726 6.014 -2.242
H24 -34.9 85.8 299.7 0.235 -0.645 -4.136
H25 -118.6 -127.1 75.5 0.043 -1.018 0.148
H26 -277.5 -81.3 45.8 -0.842 -0.084 -0.033

## CB(C)CC(N)=O

Energy above the relaxed shape: 155 zJ

atom x y z Fx Fy Fz
C1 -38.5 112.0 126.5 -0.033 0.058 -0.127
B2 55.1 5.4 61.4 0.023 -0.587 0.068
C3 166.8 -66.8 144.1 0.022 0.063 0.010
C4 40.6 -32.4 -92.0 0.304 -5.475 -0.468
C5 -78.2 28.5 -160.2 -0.471 -0.680 -0.277
N6 -187.3 -52.9 -173.3 -0.007 0.031 -0.025
O7 -81.4 145.1 -194.8 0.265 0.012 0.141
H8 -142.8 100.6 96.5 0.009 -0.001 0.007
H9 -8.4 209.4 86.2 -0.015 0.011 0.026
H10 -31.9 116.9 235.0 0.028 -0.016 0.001
H11 117.2 -147.8 199.2 -0.004 0.018 -0.029
H12 245.7 -112.5 84.4 -0.027 -0.008 0.004
H13 211.2 -2.5 220.1 0.017 0.012 0.016
H14 130.4 7.3 -140.3 0.034 -0.450 -0.139
H15 46.3 -173.7 -107.4 -0.216 6.908 0.751
H16 -178.6 -152.2 -163.3 0.054 0.087 0.010
H17 -265.0 -16.9 -225.7 0.012 0.016 0.036